Computed vibrations (gas phase, harmonic):

**CSc1ccc(S)cn1, C6H7NS2**

Vibrational wavenumbers, cm⁻¹: 65, 82, 94, 160, 170, 265, 277, 322, 400, 415, 492, 547, 641, 744, 745, 783, 831, 930, 969, 983, 991, 993, 1030, 1122, 1150, 1170, 1259, 1304, 1360, 1378, 1464, 1480, 1490, 1578, 1620, 2690, 3062, 3161, 3166, 3184, 3190, 3206
Zero-point energy: 305 kJ/mol
Entropy at 298.15 K (vibrations below 60 cm^-1 counted as 60): 408.4 J/(mol K)
Rotational constants (GHz): 4.024, 0.569, 0.501

**COc1ccnc2cc3c(cc12)CCCC3, C14H15NO**

Vibrational wavenumbers, cm⁻¹: 62, 74, 110, 144, 153, 200, 238, 279, 286, 308, 335, 347, 381, 436, 457, 493, 498, 550, 592, 602, 633, 681, 691, 733, 770, 794, 827, 830, 868, 889, 894, 910, 942, 962, 970, 974, 1024, 1083, 1088, 1106, 1120, 1160, 1176, 1184, 1195, 1213, 1220, 1260, 1264, 1281, 1298, 1301, 1330, 1350, 1371, 1379, 1389, 1397, 1420, 1468, 1478, 1480, 1485, 1497, 1502, 1506, 1506, 1517, 1542, 1612, 1641, 1675, 3016, 3017, 3024, 3030, 3030, 3075, 3077, 3084, 3087, 3101, 3157, 3163, 3181, 3188, 3226
Zero-point energy: 687 kJ/mol
Entropy at 298.15 K (vibrations below 60 cm^-1 counted as 60): 468.3 J/(mol K)
Rotational constants (GHz): 1.137, 0.337, 0.263

**NCC1=NCCO1, C4H8N2O**

Vibrational wavenumbers, cm⁻¹: 65, 83, 172, 209, 258, 440, 584, 689, 739, 848, 913, 922, 951, 987, 1018, 1044, 1125, 1150, 1196, 1222, 1229, 1260, 1336, 1375, 1397, 1422, 1482, 1513, 1536, 1681, 1729, 3056, 3064, 3073, 3096, 3110, 3138, 3508, 3581
Zero-point energy: 336 kJ/mol
Entropy at 298.15 K (vibrations below 60 cm^-1 counted as 60): 352.7 J/(mol K)
Rotational constants (GHz): 6.622, 1.906, 1.536

**CN[C@H]1CC[C@@H](/N=C/n2ccnc2)[C@H](NC(C)=O)C1, C13H21N5O**

Vibrational wavenumbers, cm⁻¹: 21, 32, 36, 49, 59, 64, 83, 94, 115, 121, 169, 185, 222, 280, 291, 300, 317, 336, 359, 390, 422, 429, 446, 476, 508, 517, 591, 629, 642, 664, 664, 733, 743, 764, 789, 832, 833, 876, 888, 889, 906, 912, 955, 971, 976, 998, 1016, 1043, 1058, 1062, 1079, 1084, 1096, 1112, 1118, 1128, 1150, 1160, 1168, 1184, 1199, 1236, 1257, 1276, 1298, 1316, 1319, 1330, 1332, 1347, 1363, 1369, 1378, 1382, 1398, 1407, 1422, 1434, 1447, 1458, 1479, 1484, 1491, 1495, 1500, 1506, 1508, 1528, 1529, 1555, 1563, 1722, 1734, 2986, 3023, 3031, 3034, 3043, 3049, 3057, 3060, 3075, 3084, 3087, 3089, 3111, 3122, 3141, 3148, 3251, 3264, 3302, 3526, 3666
Zero-point energy: 905 kJ/mol
Entropy at 298.15 K (vibrations below 60 cm^-1 counted as 60): 598.7 J/(mol K)
Rotational constants (GHz): 0.625, 0.204, 0.171

**NCc1ccccc1O[C@H]1CCOC1, C11H15NO2**

Vibrational wavenumbers, cm⁻¹: 34, 55, 78, 92, 127, 148, 214, 233, 253, 308, 337, 380, 407, 474, 504, 541, 587, 614, 639, 724, 749, 762, 784, 828, 862, 880, 885, 905, 928, 946, 950, 954, 989, 1009, 1027, 1067, 1096, 1104, 1118, 1134, 1153, 1172, 1182, 1217, 1221, 1242, 1268, 1274, 1314, 1321, 1336, 1343, 1364, 1376, 1378, 1400, 1413, 1479, 1488, 1492, 1510, 1527, 1530, 1637, 1650, 1662, 3008, 3033, 3056, 3067, 3079, 3098, 3103, 3129, 3142, 3171, 3188, 3206, 3215, 3498, 3582
Zero-point energy: 653 kJ/mol
Entropy at 298.15 K (vibrations below 60 cm^-1 counted as 60): 470.0 J/(mol K)
Rotational constants (GHz): 1.177, 0.477, 0.378